Computed electron affinities of radicals (gas phase, 298.15 K, machine-learned potential, ±2 kJ/mol):

radical: anion; electron affinity (kJ/mol)
C#CCCO[CH]C(=O)O: C#CCCO[CH-]C(=O)O; 161
C#CCCO[CH]C=O: C#CCCO[CH-]C=O; 169
[C]#CCCOCC: [C-]#CCCOCC; 284
[C]#CCCOCC=O: [C-]#CCCOCC=O; 314
[C]#CCCOCC(=O)O: [C-]#CCCOCC(=O)O; 345
C#CCCOCC([O])=O: C#CCCOCC(=O)[O-]; 362